Enthalpies of isomers of C8H10N4 (calculated, gas phase, 298.15 K, ±0.02 eV)

isomer	ΔH relative to the lowest isomer listed (eV)
CN(C)c1nccc2nc[nH]c12	0.000
c1cc(CCc2ncc[nH]2)[nH]n1	0.181
c1ccn(CNc2c[nH]cn2)c1	0.501
CC(C)c1nc2cnncc2[nH]1	0.513
c1nnc2c(n1)N[C@@H]1CCC[C@H]21	0.639
CC(C)c1cnc2[nH]nnc2c1	0.674
c1nnc2c(n1)[C@@H]1NCC[C@@H]1C2	1.213
c1cc2c(nn1)C[C@@H]1NCN[C@H]21	1.304
CC(C)(C)c1cc(C#N)nnn1	2.024